Calculated positions (pm), relaxed positions (pm), forces (nN, ±0.014) and work on the way back, half of force times distance (zJ), a distorted molecule. Atoms in the order of the SMILES, hydrogens last

C=C[C@@H](O/C=C/C(=O)O)[S@@](C)=O:

| atom | x (pm) | y (pm) | z (pm) | x0 (pm) | y0 (pm) | z0 (pm) | Fx (nN) | Fy (nN) | Fz (nN) | work (zJ) |
| --- | --- | --- | --- | --- | --- | --- | --- | --- | --- | --- |
| C1 | -21.5 | -129.0 | -308.2 | -34.3 | -124.5 | -298.3 | 0.360 | 19.448 | 18.431 | 133 |
| C2 | -21.3 | -151.1 | -167.3 | -21.7 | -149.2 | -168.0 | 0.497 | -1.773 | -7.452 | 1 |
| C3 | -16.0 | -45.4 | -72.9 | -14.7 | -41.0 | -66.9 | -0.163 | 1.408 | 6.157 | 21 |
| O4 | -65.2 | -88.0 | 64.5 | -48.1 | -93.9 | 59.9 | 4.703 | -9.096 | -8.478 | 87 |
| C5 | -94.1 | -9.4 | 156.2 | -92.4 | -9.3 | 154.8 | -2.902 | -8.274 | 6.846 | -8 |
| C6 | -109.0 | 111.1 | 139.0 | -103.6 | 124.0 | 148.5 | -0.592 | 21.987 | 0.625 | 143 |
| C7 | -152.6 | 194.3 | 261.5 | -157.1 | 192.6 | 266.8 | -5.472 | -10.368 | 9.355 | 46 |
| O8 | -204.4 | 147.1 | 375.9 | -193.8 | 140.5 | 369.3 | 3.770 | 0.230 | -7.780 | 45 |
| O9 | -153.2 | 318.0 | 259.1 | -160.5 | 326.2 | 248.1 | 1.796 | 9.454 | -4.506 | 57 |
| S10 | 148.9 | 45.8 | -50.9 | 154.7 | 36.8 | -57.6 | 1.241 | -4.807 | -1.963 | 32 |
| C11 | 244.3 | -120.2 | -45.7 | 248.5 | -115.4 | -45.0 | 5.482 | 8.388 | 2.651 | 33 |
| O12 | 181.6 | 90.5 | -187.9 | 179.2 | 92.7 | -192.5 | -0.318 | 1.399 | -0.058 | 2 |
| H13 | -35.1 | -196.5 | -362.9 | -33.8 | -205.1 | -370.2 | -2.319 | -16.000 | -13.214 | 116 |
| H14 | -44.5 | -18.8 | -343.4 | -43.7 | -23.6 | -335.7 | 1.440 | -3.929 | 0.952 | 14 |
| H15 | -15.8 | -253.5 | -133.2 | -10.6 | -250.0 | -130.2 | 0.097 | 0.024 | 0.301 | 1 |
| H16 | -79.0 | 33.2 | -94.1 | -78.8 | 43.2 | -93.6 | -2.193 | 2.902 | -1.668 | 14 |
| H17 | -132.7 | -59.3 | 252.6 | -121.2 | -62.2 | 244.5 | 1.476 | 1.311 | -2.282 | 16 |
| H18 | -74.7 | 189.5 | 53.2 | -74.0 | 184.3 | 64.2 | -1.425 | -4.119 | 2.959 | 26 |
| H19 | -197.6 | 365.3 | 331.4 | -196.2 | 363.5 | 329.7 | 0.361 | -1.921 | 0.098 | 2 |
| H20 | 240.1 | -166.8 | -137.8 | 239.1 | -169.8 | -138.7 | -0.693 | -1.337 | -2.758 | 4 |
| H21 | 208.3 | -168.6 | 39.4 | 211.2 | -173.3 | 39.4 | -0.240 | -1.960 | 2.051 | 4 |
| H22 | 359.2 | -69.9 | -31.6 | 351.9 | -86.6 | -28.1 | -4.908 | -2.970 | -0.267 | 42 |

Sum of the work: 829 zJ. Energy above the relaxed shape: 819 zJ